Calculated conformers of C[S@](=O)[C@@H]1COC(=O)[C@H]1c1cccs1 (isolated molecules, atoms numbered as in the SMILES, hydrogens last, from a machine-learned potential, ±0.4 kJ/mol)

conformer	shape	ΔE (kJ/mol)
1	C1-S2-C4-C5 -174°; C7-C9-C10-C11 -105°	0.00
2	C1-S2-C4-C5 -175°; C7-C9-C10-C11 70°	3.41
3	C1-S2-C4-C5 58°; C7-C9-C10-C11 -110°	7.35
4	C1-S2-C4-C5 -83°; C7-C9-C10-C11 -127°	12.83